## Calculated deprotonation enthalpies of CC(C)(Cc1nc(S)cnc1C(C=NO)(CO)NO)CC(F)F (isolated molecules, 298.15 K, machine-learned potential, ±0.03 eV)

ion formed,atom,deprotonation enthalpy (eV)
CC(C)(Cc1nc([S-])cnc1C(C=NO)(CO)NO)CC(F)F,S,13.919
CC(C)(Cc1nc(S)cnc1C(C=N[O-])(CO)NO)CC(F)F,O,14.631
CC(C)(Cc1nc(S)cnc1C(C=NO)(C[O-])NO)CC(F)F,O,15.041
CC(C)(Cc1nc(S)cnc1C(C=NO)(CO)N[O-])CC(F)F,O,15.043
CC(C)(Cc1nc(S)cnc1C(C=NO)(CO)[N-]O)CC(F)F,N,15.566